Conformers (computed, isolated molecules, atoms numbered as in the SMILES, hydrogens last, ±0.1 kcal/mol):

O=C(Oc1ncsn1)[C@H]1CC[C@H](S(=O)(=O)N[C@@H]2CCCS2)CC1

conformer  shape                                                                                                                                         relative energy (kcal/mol)
1          O1-C2-O3-C4 2°; C2-O3-C4-N5 81°; O1-C2-C9-C10 -20°; C11-C12-S13-O14 59°; C12-S13-N16-C17 -67°; C2 on C9 equatorial; S13 on C12 equatorial     0.00
2          O1-C2-O3-C4 3°; C2-O3-C4-N5 78°; O1-C2-C9-C10 -23°; C11-C12-S13-O14 49°; C12-S13-N16-C17 -107°; C2 on C9 equatorial; S13 on C12 equatorial    0.78
3          O1-C2-O3-C4 3°; C2-O3-C4-N5 79°; O1-C2-C9-C10 -18°; C11-C12-S13-O14 171°; C12-S13-N16-C17 -107°; C2 on C9 equatorial; S13 on C12 equatorial   0.93
4          O1-C2-O3-C4 2°; C2-O3-C4-N5 81°; O1-C2-C9-C10 -24°; C11-C12-S13-O14 175°; C12-S13-N16-C17 108°; C2 on C9 equatorial; S13 on C12 equatorial    0.99
5          O1-C2-O3-C4 -4°; C2-O3-C4-N5 -79°; O1-C2-C9-C10 123°; C11-C12-S13-O14 49°; C12-S13-N16-C17 -103°; C2 on C9 equatorial; S13 on C12 equatorial  1.77

C=CNC[C@@H]1CCSC1

conformer  shape                                                   relative energy (kcal/mol)
1          C1-C2-N3-C4 -11°; C2-N3-C4-C5 85°; N3-C4-C5-C6 -176°    0.00
2          C1-C2-N3-C4 12°; C2-N3-C4-C5 176°; N3-C4-C5-C6 62°      0.43
3          C1-C2-N3-C4 -13°; C2-N3-C4-C5 -178°; N3-C4-C5-C6 -65°   0.48
4          C1-C2-N3-C4 -12°; C2-N3-C4-C5 -178°; N3-C4-C5-C6 -177°  0.50
5          C1-C2-N3-C4 12°; C2-N3-C4-C5 -85°; N3-C4-C5-C6 -68°     0.62

FC(F)(F)[C@@H]1CC[C@@H]2CCC[C@@H]21

conformer  shape             relative energy (kcal/mol)
1          F1-C2-C5-C6 52°   0.00
2          F1-C2-C5-C6 -65°  1.26
3          F1-C2-C5-C6 58°   2.29

FC(F)(F)[C@@H]1CC[C@H]2CCC[C@H]21

conformer  shape             relative energy (kcal/mol)
1          F1-C2-C5-C6 -60°  0.00
2          F1-C2-C5-C6 -61°  1.32
3          F1-C2-C5-C6 61°   1.96

CS(=O)(=O)[C@@H]1CC[C@@H]([N+](=O)[O-])C1

conformer  shape                                relative energy (kcal/mol)
1          C1-S2-C5-C6 -71°; C7-C8-N9-O10 90°   0.00
2          C1-S2-C5-C6 -179°; C7-C8-N9-O10 91°  0.12
3          C1-S2-C5-C6 -173°; C7-C8-N9-O10 64°  1.79

O=Cc1coc(F)n1

conformer  shape              relative energy (kcal/mol)
1          O1-C2-C3-C4 1°     0.00
2          O1-C2-C3-C4 -180°  1.97